Reaction thermochemistry (computed, isolated molecules, 298.15 K, ±0.6 kcal/mol):

reaction: type; reaction enthalpy (kcal/mol)
CC(C)CCCC#N + ClCl (chlorine) -> CC(C)(Cl)CCCC#N + Cl (hydrogen chloride): chlorination of a saturated carbon; -33.8
CC(C)CCCC#N + O (water) -> CC(C)CCCC(N)=O: addition of water to the C≡N bond; -16.6
CN=C(CC#N)OC + C (methane) -> CCC#N + CN=COC: exchange of groups with methane; 3.0